Conformers (computed, gas phase, atoms numbered as in the SMILES, hydrogens last, ±0.1 kcal/mol)

C[C@H]1CC[C@H](C(=O)O)C1:

| conformer | shape | relative energy (kcal/mol) |
| --- | --- | --- |
| 1 | C4-C5-C6-O7 -100°; C5-C6-O8-H19 -177° | 0.00 |
| 2 | C4-C5-C6-O7 -20°; C5-C6-O8-H19 177° | 0.08 |
| 3 | C4-C5-C6-O7 -21°; C5-C6-O8-H19 177° | 0.63 |
| 4 | C4-C5-C6-O7 113°; C5-C6-O8-H19 179° | 0.77 |
| 5 | C4-C5-C6-O7 125°; C5-C6-O8-H19 -180° | 1.39 |

C[C@H]1CC[C@@H](C(=O)O)C1:

| conformer | shape | relative energy (kcal/mol) |
| --- | --- | --- |
| 1 | C4-C5-C6-O7 19°; C5-C6-O8-H19 -176° | 0.00 |
| 2 | C4-C5-C6-O7 95°; C5-C6-O8-H19 177° | 0.08 |
| 3 | C4-C5-C6-O7 93°; C5-C6-O8-H19 177° | 0.15 |
| 4 | C4-C5-C6-O7 103°; C5-C6-O8-H19 177° | 0.76 |
| 5 | C4-C5-C6-O7 -118°; C5-C6-O8-H19 -179° | 1.58 |